**Bonds broken and formed (calculated, gas phase, 298.15 K, bond dissociation enthalpies in kcal/mol, machine-learned potential, ±0.5 kcal/mol)**

NC1CCC(C(=O)O)C1 + C (methane) → CC(=O)O (acetic acid) + NC1CCCC1 (aminocyclopentane): ΔH 4.6 kcal/mol
  broken: C-C in NC1CCC(C(=O)O)C1 90.3, C-H in C (methane) 104.7
  formed: C-C in CC(=O)O (acetic acid) 93.8, C-H in NC1CCCC1 (aminocyclopentane) 96.6

CN(C)C(=O)CC#N + S (hydrogen sulfide) → CN(CS)C(=O)CC#N + [H][H] (hydrogen): ΔH 11.4 kcal/mol
  broken: C-H in CN(C)C(=O)CC#N 93.3, S-H in S (hydrogen sulfide) 90.9
  formed: C-S in CN(CS)C(=O)CC#N 68.7, H-H in [H][H] (hydrogen) 104.1

CSC(C)(C)Cc1ccccc1 + ClCl (chlorine) → Clc1ccccc1 (chlorobenzene) + CSC(C)(C)CCl: ΔH -21.5 kcal/mol
  broken: C-C in CSC(C)(C)Cc1ccccc1 101.6, Cl-Cl in ClCl (chlorine) 57.8
  formed: C-Cl in Clc1ccccc1 (chlorobenzene) 96.9, C-Cl in CSC(C)(C)CCl 84.0

COC(O)C[Si](C)(C)C + O (water) → COC(O)(O)C[Si](C)(C)C + [H][H] (hydrogen): ΔH 8.2 kcal/mol
  broken: C-H in COC(O)C[Si](C)(C)C 95.9, O-H in O (water) 118.6
  formed: C-O in COC(O)(O)C[Si](C)(C)C 102.2, H-H in [H][H] (hydrogen) 104.1